# Reaction energies (calculated, isolated molecules, 298.15 K, ±0.03 eV)

reaction: type | reaction enthalpy (eV)
- Cc1ccc(C2CCCO2)cc1 + nitric acid, O[N+](=O)[O-] = Cc1ccc(C2CCCO2)c([N+](=O)[O-])c1 + water, O: nitration of the aromatic ring with nitric acid | -1.269
- FC(F)(F)C1CCCO1 + methane, C = CC1CCCO1 + fluoroform, FC(F)F: exchange of groups with methane | 0.296
- FC(F)(F)OC1CCCO1 + chlorine, ClCl = FC(F)(F)OC1CCC(Cl)O1 + hydrogen chloride, Cl: chlorination of a saturated carbon | -1.416
- FC(F)(F)c1ccc(C2CCCO2)cc1 + chlorine, ClCl = FC(F)(F)c1ccc(C2CCC(Cl)O2)cc1 + hydrogen chloride, Cl: chlorination of a saturated carbon | -1.527
- FCC1CCCO1 + chlorine, ClCl = FC(Cl)C1CCCO1 + hydrogen chloride, Cl: chlorination of a saturated carbon | -1.378
- Fc1ccc(C2CCCO2)cc1 + chlorine, ClCl = Fc1ccc(C2CC(Cl)CO2)cc1 + hydrogen chloride, Cl: chlorination of a saturated carbon | -1.311
- N#CCC1CCCO1 + chlorine, ClCl = N#CCC1OCCC1Cl + hydrogen chloride, Cl: chlorination of a saturated carbon | -1.283
- N#Cc1ccc(C2CCCO2)cc1 + water, O = NC(=O)c1ccc(C2CCCO2)cc1: addition of water to the C≡N bond | -0.753